# Bond strengths, calculated (isolated molecules, 298.15 K, ±2 kJ/mol)

## O=C(c1ccnnc1)C1CCC2NCSCC21

| bond | radicals formed | bond dissociation enthalpy (kJ/mol) |
| --- | --- | --- |
| C-H | O=C(c1[c]cnnc1)C1CCC2NCSCC21 + [H] (hydrogen atom) | 469.6 |
| C-H | O=C(c1c[c]nnc1)C1CCC2NCSCC21 + [H] (hydrogen atom) | 457.4 |
| C-H | O=C(c1[c]nncc1)C1CCC2NCSCC21 + [H] (hydrogen atom) | 449.8 |
| C-H | O=C(c1ccnnc1)C1C[CH]C2NCSCC21 + [H] (hydrogen atom) | 411.6 |
| C-H | O=C(c1ccnnc1)C1[CH]CC2NCSCC21 + [H] (hydrogen atom) | 406.1 |
| N-H | O=C(c1ccnnc1)C1CCC2[N]CSCC21 + [H] (hydrogen atom) | 400.0 |
| C-C | O=[C]C1CCC2NCSCC12 + [c]1ccnnc1 | 399.3 |
| C-H | O=C(c1ccnnc1)C1CCC2NCSC[C]21 + [H] (hydrogen atom) | 395.7 |
| C-H | O=C(c1ccnnc1)C1CC[C]2NCSCC21 + [H] (hydrogen atom) | 390.1 |
| C-H | O=C(c1ccnnc1)C1CCC2NCS[CH]C21 + [H] (hydrogen atom) | 389.2 |
| C-H | O=C(c1ccnnc1)C1CCC2N[CH]SCC21 + [H] (hydrogen atom) | 382.8 |
| C-H | O=C([C]1CCC2NCSCC12)c1ccnnc1 + [H] (hydrogen atom) | 371.1 |
| C-C | O=[C]c1ccnnc1 + [CH]1CCC2NCSCC12 | 351.9 |

## NS(=O)(=O)c1n[nH]c2ccncc12

| bond | radicals formed | bond dissociation enthalpy (kJ/mol) |
| --- | --- | --- |
| C-H | NS(=O)(=O)c1n[nH]c2[c]cncc12 + [H] (hydrogen atom) | 476.3 |
| C-H | NS(=O)(=O)c1n[nH]c2c[c]ncc12 + [H] (hydrogen atom) | 453.5 |
| C-H | NS(=O)(=O)c1n[nH]c2ccn[c]c12 + [H] (hydrogen atom) | 449.9 |
| N-H | [NH]S(=O)(=O)c1n[nH]c2ccncc12 + [H] (hydrogen atom) | 447.1 |
| N-H | NS(=O)(=O)C1=N[N]c2ccncc21 + [H] (hydrogen atom) | 419.9 |
| C-S | N[S](=O)=O + [c]1n[nH]c2ccncc12 | 357.4 |
| N-S | [NH2] (amino radical) + O=[S](=O)c1n[nH]c2ccncc12 | 326.5 |

## CSCC(=O)C=CCC(F)(F)F

| bond | radicals formed | bond dissociation enthalpy (kJ/mol) |
| --- | --- | --- |
| C-F | CSCC(=O)C=CC[C](F)F + [F] (fluorine atom) | 533.8 |
| C-H | CSCC(=O)[C]=CCC(F)(F)F + [H] (hydrogen atom) | 458.8 |
| C-H | CSCC(=O)C=[C]CC(F)(F)F + [H] (hydrogen atom) | 456.8 |
| C-C | [CH]=CC(=O)CSC + [CH2]C(F)(F)F | 433.3 |
| C-C | CSC[C]=O + [CH]=CCC(F)(F)F | 405.8 |
| C-H | [CH2]SCC(=O)C=CCC(F)(F)F + [H] (hydrogen atom) | 396.4 |
| C-H | CSCC(=O)C=C[CH]C(F)(F)F + [H] (hydrogen atom) | 361.2 |
| C-H | CS[CH]C(=O)C=CCC(F)(F)F + [H] (hydrogen atom) | 349.0 |
| C-C | [CH2]C=CC(=O)CSC + F[C](F)F | 344.2 |
| C-C | [CH2]SC + O=[C]C=CCC(F)(F)F | 321.5 |
| C-S | [CH3] (methyl radical) + O=C(C=CCC(F)(F)F)C[S] | 315.8 |
| C-S | C[S] + [CH2]C(=O)C=CCC(F)(F)F | 282.3 |

## C=CC1CCC([SiH3])CC1

| bond | radicals formed | bond dissociation enthalpy (kJ/mol) |
| --- | --- | --- |
| C-H | [CH]=CC1CCC([SiH3])CC1 + [H] (hydrogen atom) | 464.5 |
| C-H | C=[C]C1CCC([SiH3])CC1 + [H] (hydrogen atom) | 451.2 |
| C-C | [CH]=C (vinyl radical) + [SiH3]C1CC[CH]CC1 | 418.0 |
| C-H | C=CC1[CH]CC([SiH3])CC1 + [H] (hydrogen atom) | 416.3 |
| C-H | C=CC1C[CH]C([SiH3])CC1 + [H] (hydrogen atom) | 408.8 |
| C-H | C=CC1CC[C]([SiH3])CC1 + [H] (hydrogen atom) | 395.5 |
| Si-H | C=CC1CCC([SiH2])CC1 + [H] (hydrogen atom) | 386.8 |
| C-H | C=C[C]1CCC([SiH3])CC1 + [H] (hydrogen atom) | 350.2 |
| C-Si | C=CC1CC[CH]CC1 + [SiH3] | 348.1 |

## CC(C)CNC(=O)C(N)S

| bond | radicals formed | bond dissociation enthalpy (kJ/mol) |
| --- | --- | --- |
| N-H | CC(C)C[N]C(=O)C(N)S + [H] (hydrogen atom) | 459.4 |
| C-H | [CH2]C(C)CNC(=O)C(N)S + [H] (hydrogen atom) | 425.8 |
| N-H | CC(C)CNC(=O)C([NH])S + [H] (hydrogen atom) | 420.1 |
| C-N | CC(C)C[NH] + NC(S)[C]=O | 418.3 |
| C-N | [CH2]C(C)C + [NH]C(=O)C(N)S | 418.1 |
| C-H | C[C](C)CNC(=O)C(N)S + [H] (hydrogen atom) | 408.3 |
| C-H | CC(C)[CH]NC(=O)C(N)S + [H] (hydrogen atom) | 391.8 |
| C-C | [CH3] (methyl radical) + C[CH]CNC(=O)C(N)S | 373.8 |
| S-H | CC(C)CNC(=O)C(N)[S] + [H] (hydrogen atom) | 370.3 |
| C-C | C[CH]C (isopropyl radical) + [CH2]NC(=O)C(N)S | 343.4 |
| C-H | CC(C)CNC(=O)[C](N)S + [H] (hydrogen atom) | 334.5 |
| C-C | CC(C)CN[C]=O + N[CH]S | 332.1 |
| C-N | CC(C)CNC(=O)[CH]S + [NH2] (amino radical) | 330.2 |
| C-S | CC(C)CNC(=O)[CH]N + [SH] (sulfanyl radical) | 265.2 |

## CSc1cccc(NCS)c1

| bond | radicals formed | bond dissociation enthalpy (kJ/mol) |
| --- | --- | --- |
| C-H | CSc1[c]ccc(NCS)c1 + [H] (hydrogen atom) | 473.9 |
| C-H | CSc1cc[c]c(NCS)c1 + [H] (hydrogen atom) | 472.9 |
| C-H | CSc1[c]c(NCS)ccc1 + [H] (hydrogen atom) | 471.5 |
| C-H | CSc1c[c]cc(NCS)c1 + [H] (hydrogen atom) | 470.1 |
| C-N | CSc1c[c]ccc1 + [NH]CS | 423.1 |
| C-H | [CH2]Sc1cccc(NCS)c1 + [H] (hydrogen atom) | 393.5 |
| N-H | CSc1cccc([N]CS)c1 + [H] (hydrogen atom) | 379.8 |
| C-H | CSc1cccc(N[CH]S)c1 + [H] (hydrogen atom) | 373.5 |
| S-H | CSc1cccc(NC[S])c1 + [H] (hydrogen atom) | 368.3 |
| C-S | C[S] + SCNc1c[c]ccc1 | 362.2 |
| C-N | CSc1cccc([NH])c1 + [CH2]S | 285.0 |
| C-S | [CH3] (methyl radical) + [S]c1cccc(NCS)c1 | 281.5 |
| C-S | [CH2]Nc1cccc(SC)c1 + [SH] (sulfanyl radical) | 281.3 |